**Computed conformers (isolated molecules, atoms numbered as in the SMILES, hydrogens last, machine-learned potential, ±0.004 eV)**

O=C(O/C=C\CC/C=N/O)C(F)(F)c1nnns1:

| conformer | shape | relative energy (eV) |
| --- | --- | --- |
| 1 | O1-C2-O3-C4 5°; C2-O3-C4-C5 -177°; C4-C5-C6-C7 -41°; C5-C6-C7-C8 -54°; C6-C7-C8-N9 126°; hydrogen bond O10-H···N16 2.23 Å | 0.000 |
| 2 | O1-C2-O3-C4 -8°; C2-O3-C4-C5 -120°; C4-C5-C6-C7 115°; C5-C6-C7-C8 -61°; C6-C7-C8-N9 -9°; hydrogen bond O10-H···O1 2.24 Å | 0.002 |
| 3 | O1-C2-O3-C4 4°; C2-O3-C4-C5 -157°; C4-C5-C6-C7 91°; C5-C6-C7-C8 -69°; C6-C7-C8-N9 102° | 0.006 |
| 4 | O1-C2-O3-C4 4°; C2-O3-C4-C5 144°; C4-C5-C6-C7 -102°; C5-C6-C7-C8 178°; C6-C7-C8-N9 110° | 0.110 |
| 5 | O1-C2-O3-C4 4°; C2-O3-C4-C5 150°; C4-C5-C6-C7 -97°; C5-C6-C7-C8 175°; C6-C7-C8-N9 112° | 0.131 |

CS[C@@H]1CCC[C@@H](NC(C)=O)O1:

| conformer | shape | relative energy (eV) |
| --- | --- | --- |
| 1 | C1-S2-C3-C4 176°; C6-C7-N8-C9 -159°; C7-N8-C9-C10 -169°; S2 on C3 axial; N8 on C7 equatorial | 0.000 |
| 2 | C1-S2-C3-C4 -171°; C6-C7-N8-C9 -163°; C7-N8-C9-C10 19° | 0.196 |
| 3 | C1-S2-C3-C4 -74°; C6-C7-N8-C9 -82°; C7-N8-C9-C10 -175°; S2 on C3 axial; N8 on C7 equatorial | 0.232 |
| 4 | C1-S2-C3-C4 -173°; C6-C7-N8-C9 -77°; C7-N8-C9-C10 -177° | 0.268 |
| 5 | C1-S2-C3-C4 29°; C6-C7-N8-C9 -167°; C7-N8-C9-C10 18°; S2 on C3 axial; N8 on C7 equatorial | 0.280 |

CS[C@@H]1CCC[C@H](NC(C)=O)O1:

| conformer | shape | relative energy (eV) |
| --- | --- | --- |
| 1 | C1-S2-C3-C4 -179°; C6-C7-N8-C9 126°; C7-N8-C9-C10 174°; S2 on C3 axial; N8 on C7 axial | 0.000 |
| 2 | C1-S2-C3-C4 -173°; C6-C7-N8-C9 85°; C7-N8-C9-C10 178°; S2 on C3 equatorial; N8 on C7 equatorial | 0.019 |
| 3 | C1-S2-C3-C4 64°; C6-C7-N8-C9 170°; C7-N8-C9-C10 -16°; S2 on C3 equatorial; N8 on C7 equatorial | 0.061 |
| 4 | C1-S2-C3-C4 60°; C6-C7-N8-C9 84°; C7-N8-C9-C10 175°; S2 on C3 equatorial; N8 on C7 equatorial | 0.068 |
| 5 | C1-S2-C3-C4 -74°; C6-C7-N8-C9 84°; C7-N8-C9-C10 175°; S2 on C3 equatorial; N8 on C7 equatorial | 0.144 |

CSNC(=S)NN:

| conformer | shape | relative energy (eV) |
| --- | --- | --- |
| 1 | C1-S2-N3-C4 83°; S2-N3-C4-S5 -177°; N3-C4-N6-N7 173°; C4-N6-N7-H13 -42° | 0.000 |
| 2 | C1-S2-N3-C4 78°; S2-N3-C4-S5 -2°; N3-C4-N6-N7 -14°; C4-N6-N7-H13 135° | 0.142 |
| 3 | C1-S2-N3-C4 82°; S2-N3-C4-S5 -7°; N3-C4-N6-N7 170°; C4-N6-N7-H13 -32° | 0.213 |
| 4 | C1-S2-N3-C4 -59°; S2-N3-C4-S5 130°; N3-C4-N6-N7 -25°; C4-N6-N7-H13 -41° | 0.229 |
| 5 | C1-S2-N3-C4 76°; S2-N3-C4-S5 -1°; N3-C4-N6-N7 -17°; C4-N6-N7-H13 78° | 0.279 |

C=CCC[C@@H](Cl)c1ccc(C)cc1:

| conformer | shape | relative energy (eV) |
| --- | --- | --- |
| 1 | C1-C2-C3-C4 121°; C2-C3-C4-C5 -63°; C3-C4-C5-Cl6 177°; C4-C5-C7-C8 -60° | 0.000 |
| 2 | C1-C2-C3-C4 -117°; C2-C3-C4-C5 -177°; C3-C4-C5-Cl6 176°; C4-C5-C7-C8 117° | 0.033 |
| 3 | C1-C2-C3-C4 118°; C2-C3-C4-C5 179°; C3-C4-C5-Cl6 177°; C4-C5-C7-C8 118° | 0.036 |
| 4 | C1-C2-C3-C4 0°; C2-C3-C4-C5 -179°; C3-C4-C5-Cl6 176°; C4-C5-C7-C8 119° | 0.043 |
| 5 | C1-C2-C3-C4 120°; C2-C3-C4-C5 177°; C3-C4-C5-Cl6 63°; C4-C5-C7-C8 121° | 0.047 |

N[C@@H]1C[C@@H]2CC[C@@]21C(=O)CC[C@@H]1CCO[C@@H]2[C@@H](C1)[C@@H]2C(F)F:

| conformer | shape | relative energy (eV) |
| --- | --- | --- |
| 1 | H23-N1-C2-C3 -81°; C6-C7-C8-O9 122°; C7-C8-C10-C11 -152°; C8-C10-C11-C12 65°; C10-C11-C12-C13 -173° | 0.000 |
| 2 | H23-N1-C2-C3 -178°; C6-C7-C8-O9 -122°; C7-C8-C10-C11 179°; C8-C10-C11-C12 176°; C10-C11-C12-C13 -176° | 0.059 |
| 3 | H23-N1-C2-C3 180°; C6-C7-C8-O9 118°; C7-C8-C10-C11 164°; C8-C10-C11-C12 -85°; C10-C11-C12-C13 -174° | 0.073 |
| 4 | H23-N1-C2-C3 41°; C6-C7-C8-O9 80°; C7-C8-C10-C11 68°; C8-C10-C11-C12 -178°; C10-C11-C12-C13 63° | 0.094 |
| 5 | H23-N1-C2-C3 58°; C6-C7-C8-O9 88°; C7-C8-C10-C11 74°; C8-C10-C11-C12 59°; C10-C11-C12-C13 -175° | 0.098 |